Enthalpies of isomers (calculated, isolated molecules, 298.15 K):

**C8H13NO5 (±3 kJ/mol)**

isomer	relative enthalpy (kJ/mol)
COC(=O)CC[C@H](C[N+](=O)[O-])C(C)=O	303.0
CO/C(COC(C)=O)=N/CCC(=O)O	56.4
CC(=O)NCC(=O)OC(=O)CCCO	0.0
O=C(O)[C@H]1CC[C@@H]([C@H](CO)[N+](=O)[O-])C1	265.7

**C11H20O3Si (±1 kJ/mol)**

isomer	relative enthalpy (kJ/mol)
C=C[C@H](OC/C=C\C(=O)OC)[Si](C)(C)C	10.5
C=C[C@H](OC/C=C/C(=O)OC)[Si](C)(C)C	0.0

**C14H20NP (±3 kJ/mol)**

isomer	relative enthalpy (kJ/mol)
C=C[C@@H](C[C@@H](C=C)P(C)C)c1ccncc1	113.4
CC[C@H]1CCc2cnc3c(c21)C[C@@H]3P(C)C	59.2
C=C[C@H](N/C=C/P(C)C)c1ccc(C)cc1	90.0
C=C[C@H](Cc1ccccc1)N/C=C\P(C)C	96.3
CP(C)[C@H]1C=CCC[C@H]1c1ccc(N)cc1	0.0

**C7H10F2O2S (±0.9 kJ/mol)**

isomer	relative enthalpy (kJ/mol)
C=C[C@H](O/C=C\C(F)F)[S@](C)=O	3.5
C=C[C@H](O/C=C/C(F)F)[S@@](C)=O	2.0
C=C[C@H](O/C=C/C(F)F)[S@](C)=O	1.5
C=C[C@H](O/C=C\C(F)F)[S@@](C)=O	0.0

**C7H12N2O4S (±1 kJ/mol)**

isomer	relative enthalpy (kJ/mol)
CCO[C@]1(NO)C[C@]2([N+](=O)[O-])C[C@@]21S	0.0
CCO[C@]1(NO)C[C@@]2([N+](=O)[O-])C[C@]21S	3.3

**C7H9NO4 (±0.9 kJ/mol)**

isomer	relative enthalpy (kJ/mol)
NC(=O)COC(=O)/C=C/[C@H]1CO1	0.0
NC(=O)COC(=O)/C=C\[C@H]1CO1	4.7

**C13H20N4O (±1.2 kJ/mol)**

isomer	relative enthalpy (kJ/mol)
C[C@H](c1nccnc1O)[C@H]1C[C@@H]2[C@@H](N)CN[C@H]2C1	38.3
C[C@H](c1nccnc1O)[C@H]1C[C@@H]2[C@H](N)CN[C@H]2C1	40.8
C[C@H](c1nccnc1O)[C@H]1C[C@@H]2[C@@H](C1)NC[C@H]2N	39.3
C[C@H](c1nccnc1O)[C@@H]1C[C@H]2[C@@H](C1)NC[C@H]2N	0.0

**C4H10N4SSi (±1.9 kJ/mol)**

isomer	relative enthalpy (kJ/mol)
C[Si](C)(C)n1nnc(S)n1	70.9
C[Si](C)(C)Nc1nnsn1	0.0
C[Si](C)(CS)c1nnn[nH]1	141.5